**Computed electron affinities of radicals (isolated molecules, 298.15 K, ±1.9 kJ/mol)**

radical: anion | electron affinity (kJ/mol)
COC[N]C1CC1C: COC[N-]C1CC1C | 114
N#CCCC[CH]C(N)=O: N#CCCC[CH-]C(N)=O | 176
N#C[CH]CCCC(N)=O: N#C[CH-]CCCC(N)=O | 184
C1N=N[N]C1C1CO1: C1N=N[N-]C1C1CO1 | 225
[O]Cc1nnc(O)s1: [O-]Cc1nnc(O)s1 | 267
N#CCCCCC([NH])=O: N#CCCCCC([NH-])=O | 315
[O]c1nnc(CO)s1: [O-]c1nnc(CO)s1 | 325
COC([O])(F)CSC: COC([O-])(F)CSC | 338